# Electron affinities of radicals, calculated (isolated molecules, 298.15 K, machine-learned potential, ±0.5 kcal/mol)

| radical | anion | electron affinity (kcal/mol) |
| --- | --- | --- |
| [O]c1ccccc1F | [O-]c1ccccc1F | 56.2 |
| [O]c1ccccc1O | [O-]c1ccccc1O | 53.8 |